## Calculated heats of reaction (gas phase, 298.15 K, ±1.5 to 4 kJ/mol)

{"reaction": "CNCO + chlorine (ClCl) -> CNC(O)Cl + hydrogen chloride (Cl)", "type": "chlorination of a saturated carbon", "heat_of_reaction_kj_per_mol": -144, "delta_g_kj_per_mol": -141, "log10_k": 24.7}
{"reaction": "CNCO + chlorine (ClCl) -> OCNCCl + hydrogen chloride (Cl)", "type": "chlorination of a saturated carbon", "heat_of_reaction_kj_per_mol": -146, "delta_g_kj_per_mol": -143, "log10_k": 25.0}
{"reaction": "CNCO -> CNC=O + hydrogen ([H][H])", "type": "loss of hydrogen from the alcohol", "heat_of_reaction_kj_per_mol": 4, "delta_g_kj_per_mol": -35, "log10_k": 6.2}
{"reaction": "CCNC(=O)CN(C)C + methane (C) -> ethane (CC) + CNC(=O)CN(C)C", "type": "exchange of groups with methane", "heat_of_reaction_kj_per_mol": 20, "delta_g_kj_per_mol": 14, "log10_k": -2.4}
{"reaction": "CCNC(=O)CN(C)C + chlorine (ClCl) -> CN(C)CC(=O)NCCCl + hydrogen chloride (Cl)", "type": "chlorination of a saturated carbon", "heat_of_reaction_kj_per_mol": -125, "delta_g_kj_per_mol": -120, "log10_k": 21.1}
{"reaction": "CCNC(=O)CN(C)C + chlorine (ClCl) -> CC(Cl)NC(=O)CN(C)C + hydrogen chloride (Cl)", "type": "chlorination of a saturated carbon", "heat_of_reaction_kj_per_mol": -137, "delta_g_kj_per_mol": -133, "log10_k": 23.2}
{"reaction": "CCNC(=O)CN(C)C + methane (C) -> CCN(C)C + CCNC=O", "type": "exchange of groups with methane", "heat_of_reaction_kj_per_mol": 45, "delta_g_kj_per_mol": 35, "log10_k": -6.1}
{"reaction": "CCNC(=O)CN(C)C + water (O) -> ethylamine (CCN) + CN(C)CC(=O)O", "type": "hydrolysis of the C(=O)-N bond", "heat_of_reaction_kj_per_mol": 37, "delta_g_kj_per_mol": 33, "log10_k": -5.8}
{"reaction": "C#CCC(=O)N=Cc1ccc(C(F)(F)F)cc1 + nitric acid (O[N+](=O)[O-]) -> C#CCC(=O)N=Cc1ccc(C(F)(F)F)c([N+](=O)[O-])c1 + water (O)", "type": "nitration of the aromatic ring with nitric acid", "heat_of_reaction_kj_per_mol": -87, "delta_g_kj_per_mol": -79, "log10_k": 13.9}
{"reaction": "C#CCC(=O)N=Cc1ccc(C(F)(F)F)cc1 + chlorine (ClCl) -> C#CC(Cl)C(=O)N=Cc1ccc(C(F)(F)F)cc1 + hydrogen chloride (Cl)", "type": "chlorination of a saturated carbon", "heat_of_reaction_kj_per_mol": -96, "delta_g_kj_per_mol": -92, "log10_k": 16.2}
{"reaction": "C#CCC(=O)N=Cc1ccc(C(F)(F)F)cc1 + hydrogen ([H][H]) -> C#CCC(=O)NCc1ccc(C(F)(F)F)cc1", "type": "hydrogenation of the C=N bond", "heat_of_reaction_kj_per_mol": -138, "delta_g_kj_per_mol": -99, "log10_k": 17.4}
{"reaction": "C#CCC(=O)N=Cc1ccc(C(F)(F)F)cc1 + hydrogen ([H][H]) -> C=CCC(=O)N=Cc1ccc(C(F)(F)F)cc1", "type": "hydrogenation of the C#C bond to C=C", "heat_of_reaction_kj_per_mol": -175, "delta_g_kj_per_mol": -138, "log10_k": 24.2}
{"reaction": "C#CCC(=O)N=Cc1ccc(C(F)(F)F)cc1 + chlorine (ClCl) -> C#CCC(=O)N=Cc1ccc(C(F)(F)F)cc1Cl + hydrogen chloride (Cl)", "type": "chlorination of the aromatic ring", "heat_of_reaction_kj_per_mol": -113, "delta_g_kj_per_mol": -110, "log10_k": 19.3}
{"reaction": "C#CCC(=O)N=Cc1ccc(C(F)(F)F)cc1 + methane (C) -> acetylene (C#C) + CCC(=O)N=Cc1ccc(C(F)(F)F)cc1", "type": "exchange of groups with methane", "heat_of_reaction_kj_per_mol": 17, "delta_g_kj_per_mol": 17, "log10_k": -2.9}
{"reaction": "C#CCC(=O)N=Cc1ccc(C(F)(F)F)cc1 + nitric acid (O[N+](=O)[O-]) -> C#CCC(=O)N=Cc1ccc(C(F)(F)F)cc1[N+](=O)[O-] + water (O)", "type": "nitration of the aromatic ring with nitric acid", "heat_of_reaction_kj_per_mol": -98, "delta_g_kj_per_mol": -91, "log10_k": 16.0}
{"reaction": "C#CCC(=O)N=Cc1ccc(C(F)(F)F)cc1 + methane (C) -> propyne (C#CC) + CC(=O)N=Cc1ccc(C(F)(F)F)cc1", "type": "exchange of groups with methane", "heat_of_reaction_kj_per_mol": -2, "delta_g_kj_per_mol": -9, "log10_k": 1.6}
{"reaction": "C=C(C)[SiH2]OCc1ccc(Cl)cc1 + hydrogen chloride (Cl) -> CC(CCl)[SiH2]OCc1ccc(Cl)cc1", "type": "addition of hydrogen chloride to the C=C bond", "heat_of_reaction_kj_per_mol": -55, "delta_g_kj_per_mol": -9, "log10_k": 1.5}
{"reaction": "C=C(C)[SiH2]OCc1ccc(Cl)cc1 + hydrogen chloride (Cl) -> CC(C)(Cl)[SiH2]OCc1ccc(Cl)cc1", "type": "addition of hydrogen chloride to the C=C bond", "heat_of_reaction_kj_per_mol": -66, "delta_g_kj_per_mol": -19, "log10_k": 3.3}
{"reaction": "C=C(C)[SiH2]OCc1ccc(Cl)cc1 + methane (C) -> C=C[SiH2]OCc1ccc(Cl)cc1 + ethane (CC)", "type": "exchange of groups with methane", "heat_of_reaction_kj_per_mol": 25, "delta_g_kj_per_mol": 20, "log10_k": -3.5}
{"reaction": "C=C(C)[SiH2]OCc1ccc(Cl)cc1 + bromine (BrBr) -> CC(Br)(CBr)[SiH2]OCc1ccc(Cl)cc1", "type": "addition of bromine to the C=C bond", "heat_of_reaction_kj_per_mol": -121, "delta_g_kj_per_mol": -68, "log10_k": 11.9}
{"reaction": "C=C(C)[SiH2]OCc1ccc(Cl)cc1 + water (O) -> CC(CO)[SiH2]OCc1ccc(Cl)cc1", "type": "addition of water to the C=C bond", "heat_of_reaction_kj_per_mol": -26, "delta_g_kj_per_mol": 22, "log10_k": -3.9}
{"reaction": "C=C(C)[SiH2]OCc1ccc(Cl)cc1 + chlorine (ClCl) -> C=C(CCl)[SiH2]OCc1ccc(Cl)cc1 + hydrogen chloride (Cl)", "type": "chlorination of a saturated carbon", "heat_of_reaction_kj_per_mol": -116, "delta_g_kj_per_mol": -112, "log10_k": 19.6}
{"reaction": "C=C(C)[SiH2]OCc1ccc(Cl)cc1 + hydrogen bromide (Br) -> CC(C)(Br)[SiH2]OCc1ccc(Cl)cc1", "type": "addition of hydrogen bromide to the C=C bond", "heat_of_reaction_kj_per_mol": -74, "delta_g_kj_per_mol": -26, "log10_k": 4.6}
{"reaction": "C=C(C)[SiH2]OCc1ccc(Cl)cc1 + nitric acid (O[N+](=O)[O-]) -> C=C(C)[SiH2]OCc1ccc(Cl)c([N+](=O)[O-])c1 + water (O)", "type": "nitration of the aromatic ring with nitric acid", "heat_of_reaction_kj_per_mol": -98, "delta_g_kj_per_mol": -90, "log10_k": 15.8}
{"reaction": "CC(C)C(Cc1ccccc1)=NO + nitric acid (O[N+](=O)[O-]) -> CC(C)C(Cc1cccc([N+](=O)[O-])c1)=NO + water (O)", "type": "nitration of the aromatic ring with nitric acid", "heat_of_reaction_kj_per_mol": -130, "delta_g_kj_per_mol": -122, "log10_k": 21.4}
{"reaction": "CC(C)C(Cc1ccccc1)=NO + nitric acid (O[N+](=O)[O-]) -> CC(C)C(Cc1ccc([N+](=O)[O-])cc1)=NO + water (O)", "type": "nitration of the aromatic ring with nitric acid", "heat_of_reaction_kj_per_mol": -130, "delta_g_kj_per_mol": -123, "log10_k": 21.6}
{"reaction": "CC(C)C(Cc1ccccc1)=NO + chlorine (ClCl) -> CC(C)C(Cc1ccccc1Cl)=NO + hydrogen chloride (Cl)", "type": "chlorination of the aromatic ring", "heat_of_reaction_kj_per_mol": -125, "delta_g_kj_per_mol": -121, "log10_k": 21.3}
{"reaction": "CC(C)C(Cc1ccccc1)=NO + chlorine (ClCl) -> CC(C)C(=NO)C(Cl)c1ccccc1 + hydrogen chloride (Cl)", "type": "chlorination of a saturated carbon", "heat_of_reaction_kj_per_mol": -115, "delta_g_kj_per_mol": -111, "log10_k": 19.5}
{"reaction": "CC(C)C(Cc1ccccc1)=NO + chlorine (ClCl) -> CC(CCl)C(Cc1ccccc1)=NO + hydrogen chloride (Cl)", "type": "chlorination of a saturated carbon", "heat_of_reaction_kj_per_mol": -122, "delta_g_kj_per_mol": -117, "log10_k": 20.5}
{"reaction": "CC(C)C(Cc1ccccc1)=NO + methane (C) -> CC(=NO)C(C)C + toluene (Cc1ccccc1)", "type": "exchange of groups with methane", "heat_of_reaction_kj_per_mol": 8, "delta_g_kj_per_mol": -7, "log10_k": 1.2}
{"reaction": "CC(C)C(Cc1ccccc1)=NO + hydrogen ([H][H]) -> CC(C)C(Cc1ccccc1)NO", "type": "hydrogenation of the C=N bond", "heat_of_reaction_kj_per_mol": -54, "delta_g_kj_per_mol": -17, "log10_k": 3.1}
{"reaction": "CC(C)C(Cc1ccccc1)=NO + chlorine (ClCl) -> CC(C)C(Cc1ccc(Cl)cc1)=NO + hydrogen chloride (Cl)", "type": "chlorination of the aromatic ring", "heat_of_reaction_kj_per_mol": -124, "delta_g_kj_per_mol": -121, "log10_k": 21.1}
{"reaction": "CC(C)(O)CC(=O)O + methane (C) -> acetic acid (CC(=O)O) + tert-butanol (CC(C)(C)O)", "type": "exchange of groups with methane", "heat_of_reaction_kj_per_mol": 17, "delta_g_kj_per_mol": 4, "log10_k": -0.6}
{"reaction": "CC(C)(O)CC(=O)O + chlorine (ClCl) -> CC(O)(CCl)CC(=O)O + hydrogen chloride (Cl)", "type": "chlorination of a saturated carbon", "heat_of_reaction_kj_per_mol": -120, "delta_g_kj_per_mol": -117, "log10_k": 20.5}
{"reaction": "CC(C)(O)CC(=O)O + chlorine (ClCl) -> CC(C)(O)C(Cl)C(=O)O + hydrogen chloride (Cl)", "type": "chlorination of a saturated carbon", "heat_of_reaction_kj_per_mol": -101, "delta_g_kj_per_mol": -97, "log10_k": 17.1}
{"reaction": "CC(C)(O)CC(=O)O + methylamine (CN) -> CNC(=O)CC(C)(C)O + water (O)", "type": "condensation of the acid with methylamine", "heat_of_reaction_kj_per_mol": -32, "delta_g_kj_per_mol": -29, "log10_k": 5.1}
{"reaction": "CC(C)(O)CC(=O)O -> C=C(C)CC(=O)O + water (O)", "type": "loss of water", "heat_of_reaction_kj_per_mol": 66, "delta_g_kj_per_mol": 15, "log10_k": -2.6}
{"reaction": "CC(C)(O)CC(=O)O -> CC(C)=CC(=O)O + water (O)", "type": "loss of water", "heat_of_reaction_kj_per_mol": 51, "delta_g_kj_per_mol": -1, "log10_k": 0.2}
{"reaction": "CC(C)(O)CC(=O)O + methane (C) -> ethane (CC) + CC(O)CC(=O)O", "type": "exchange of groups with methane", "heat_of_reaction_kj_per_mol": 27, "delta_g_kj_per_mol": 21, "log10_k": -3.6}
{"reaction": "CC(C)(O)CC(=O)O + methanol (CO) -> COC(=O)CC(C)(C)O + water (O)", "type": "esterification with methanol", "heat_of_reaction_kj_per_mol": -21, "delta_g_kj_per_mol": -16, "log10_k": 2.8}